Calculated conformers of CC(=O)N[C@H]1CO[C@H](C(C)(C)C)c2cncnc21 (gas phase, atoms numbered as in the SMILES, hydrogens last, ±0.4 kJ/mol)

{"conformer": "1", "shape": "C1-C2-N4-C5 172°; C2-N4-C5-C6 77°; O7-C8-C9-C10 -64°", "relative_energy_kj_per_mol": 0.00}
{"conformer": "2", "shape": "C1-C2-N4-C5 174°; C2-N4-C5-C6 75°; O7-C8-C9-C10 56°", "relative_energy_kj_per_mol": 0.15}
{"conformer": "3", "shape": "C1-C2-N4-C5 -169°; C2-N4-C5-C6 -69°; O7-C8-C9-C10 56°", "relative_energy_kj_per_mol": 12.15}